Conformers (computed, gas phase, atoms numbered as in the SMILES, hydrogens last, ±0.1 kcal/mol)

Nc1cccc(N[C@H]2Cc3ncncc3[C@H]2O)c1

conformer	shape	energy above the lowest (kcal/mol)
1	H19-N1-C2-C3 -26°; C5-C6-N7-C8 -144°; C6-N7-C8-C9 135°; C15-C16-O17-H31 75°	0.00
2	H19-N1-C2-C3 -155°; C5-C6-N7-C8 -159°; C6-N7-C8-C9 152°; C15-C16-O17-H31 143°	0.03
3	H19-N1-C2-C3 -26°; C5-C6-N7-C8 22°; C6-N7-C8-C9 152°; C15-C16-O17-H31 145°	0.18
4	H19-N1-C2-C3 26°; C5-C6-N7-C8 -27°; C6-N7-C8-C9 -177°; C15-C16-O17-H31 -176°	0.45
5	H19-N1-C2-C3 -26°; C5-C6-N7-C8 49°; C6-N7-C8-C9 83°; C15-C16-O17-H31 92°	0.75

Nc1cccc(N[C@H]2Cc3ncncc3[C@@H]2O)c1

conformer	shape	energy above the lowest (kcal/mol)
1	H19-N1-C2-C3 26°; C5-C6-N7-C8 162°; C6-N7-C8-C9 -178°; C15-C16-O17-H31 59°	0.00
2	H19-N1-C2-C3 155°; C5-C6-N7-C8 165°; C6-N7-C8-C9 82°; C15-C16-O17-H31 -58°	0.35
3	H19-N1-C2-C3 -156°; C5-C6-N7-C8 -25°; C6-N7-C8-C9 -177°; C15-C16-O17-H31 170°	0.47
4	H19-N1-C2-C3 -27°; C5-C6-N7-C8 -167°; C6-N7-C8-C9 148°; C15-C16-O17-H31 169°	0.48
5	H19-N1-C2-C3 -156°; C5-C6-N7-C8 14°; C6-N7-C8-C9 150°; C15-C16-O17-H31 171°	0.62

CS(=O)(=O)[C@H]1C[C@@H](S)CO1

conformer	shape	energy above the lowest (kcal/mol)
1	C1-S2-C5-C6 -174°; C6-C7-S8-H18 57°	0.00
2	C1-S2-C5-C6 -175°; C6-C7-S8-H18 -173°	0.93
3	C1-S2-C5-C6 -171°; C6-C7-S8-H18 46°	1.47
4	C1-S2-C5-C6 73°; C6-C7-S8-H18 61°	4.13
5	C1-S2-C5-C6 -165°; C6-C7-S8-H18 -164°	4.48

OC/C=C/C=N/CF

conformer	shape	energy above the lowest (kcal/mol)
1	H9-O1-C2-C3 -58°; O1-C2-C3-C4 123°; C3-C4-C5-N6 -180°; C5-N6-C7-F8 0°	0.00
2	H9-O1-C2-C3 -64°; O1-C2-C3-C4 -4°; C3-C4-C5-N6 -179°; C5-N6-C7-F8 0°	0.06
3	H9-O1-C2-C3 179°; O1-C2-C3-C4 0°; C3-C4-C5-N6 180°; C5-N6-C7-F8 0°	0.44
4	H9-O1-C2-C3 -171°; O1-C2-C3-C4 -129°; C3-C4-C5-N6 179°; C5-N6-C7-F8 0°	1.00
5	H9-O1-C2-C3 66°; O1-C2-C3-C4 121°; C3-C4-C5-N6 -179°; C5-N6-C7-F8 0°	1.35

16
OC/C=C/C=N/CF conformer 1, 0.00 kcal/mol
O -3.52 0.11 1.04
C -2.54 -0.88 0.76
C -1.40 -0.32 -0.03
C -0.13 -0.37 0.37
C 0.96 0.19 -0.42
N 2.16 0.12 -0.01
C 3.20 0.68 -0.80
F 2.78 1.29 -1.98
H -3.09 0.82 1.52
H -2.17 -1.34 1.68
H -3.06 -1.64 0.19
H -1.66 0.16 -0.97
H 0.15 -0.84 1.30
H 0.70 0.68 -1.36
H 3.71 1.44 -0.21
H 3.90 -0.11 -1.08

16
OC/C=C/C=N/CF conformer 2, 0.06 kcal/mol
O 1.21 -0.65 2.98
C 1.60 -1.40 1.86
C 0.96 -0.98 0.58
C 0.03 -0.03 0.46
C -0.54 0.32 -0.83
N -1.42 1.23 -0.93
C -1.95 1.55 -2.21
F -1.43 0.80 -3.26
H 1.50 0.26 2.85
H 2.69 -1.39 1.74
H 1.33 -2.44 2.08
H 1.30 -1.51 -0.31
H -0.35 0.49 1.33
H -0.17 -0.23 -1.70
H -3.03 1.38 -2.20
H -1.74 2.60 -2.43

16
OC/C=C/C=N/CF conformer 3, 0.44 kcal/mol
O -2.72 -1.49 -0.33
C -1.54 -2.27 -0.28
C -0.36 -1.38 -0.11
C -0.41 -0.05 -0.03
C 0.80 0.75 0.12
N 0.74 2.02 0.19
C 1.94 2.76 0.34
F 3.10 2.00 0.40
H -3.46 -2.09 -0.45
H -1.41 -2.86 -1.19
H -1.57 -2.97 0.56
H 0.60 -1.88 -0.06
H -1.36 0.48 -0.09
H 1.74 0.21 0.17
H 1.88 3.34 1.26
H 2.04 3.44 -0.51

16
OC/C=C/C=N/CF conformer 4, 1.00 kcal/mol
O -0.04 -1.03 -3.44
C 0.92 -0.62 -2.47
C 0.28 -0.69 -1.13
C 0.30 0.32 -0.24
C -0.31 0.20 1.07
N -0.26 1.16 1.90
C -0.87 1.02 3.17
F -1.49 -0.20 3.39
H 0.40 -1.12 -4.28
H 1.27 0.40 -2.66
H 1.79 -1.29 -2.49
H -0.21 -1.62 -0.88
H 0.77 1.26 -0.47
H -0.81 -0.74 1.31
H -1.63 1.79 3.28
H -0.11 1.14 3.95

OC/C=C\C=N/CF

conformer	shape	energy above the lowest (kcal/mol)
1	H9-O1-C2-C3 62°; O1-C2-C3-C4 -124°; C3-C4-C5-N6 -180°; C5-N6-C7-F8 -180°	0.00
2	H9-O1-C2-C3 -177°; O1-C2-C3-C4 -146°; C3-C4-C5-N6 -175°; C5-N6-C7-F8 180°	0.50

16
OC/C=C\C=N/CF conformer 1, 0.00 kcal/mol
O 2.34 -2.05 -1.30
C 1.92 -1.39 -0.11
C 0.43 -1.41 0.00
C -0.40 -0.35 0.13
C 0.03 1.04 0.21
N -0.73 2.07 0.34
C -2.14 1.88 0.44
F -2.74 3.11 0.56
H 1.97 -1.58 -2.05
H 2.35 -1.96 0.71
H 2.32 -0.38 -0.07
H -0.01 -2.40 -0.06
H -1.46 -0.55 0.19
H 1.09 1.25 0.14
H -2.41 1.30 1.32
H -2.55 1.41 -0.46

16
OC/C=C\C=N/CF conformer 2, 0.50 kcal/mol
O 2.80 -1.05 1.66
C 1.81 -1.19 0.65
C 1.35 0.19 0.31
C 0.12 0.57 -0.06
C -1.02 -0.34 -0.16
N -2.19 -0.07 -0.59
C -2.47 1.26 -1.05
F -3.78 1.31 -1.46
H 3.14 -1.92 1.87
H 0.99 -1.81 0.99
H 2.24 -1.65 -0.24
H 2.13 0.94 0.36
H -0.05 1.61 -0.30
H -0.87 -1.37 0.17
H -1.85 1.52 -1.91
H -2.35 2.00 -0.25

OC/C=C\C=N\CF

conformer	shape	energy above the lowest (kcal/mol)
1	H9-O1-C2-C3 -68°; O1-C2-C3-C4 72°; C3-C4-C5-N6 -25°; C5-N6-C7-F8 0°; hydrogen bond O1-H···N6 2.00 Å	0.00
2	H9-O1-C2-C3 60°; O1-C2-C3-C4 -125°; C3-C4-C5-N6 -179°; C5-N6-C7-F8 0°	0.71
3	H9-O1-C2-C3 174°; O1-C2-C3-C4 138°; C3-C4-C5-N6 178°; C5-N6-C7-F8 0°	1.51
4	H9-O1-C2-C3 72°; O1-C2-C3-C4 -73°; C3-C4-C5-N6 23°; C5-N6-C7-F8 175°; hydrogen bond O1-H···N6 2.03 Å	3.51

16
OC/C=C\C=N\CF conformer 1, 0.00 kcal/mol
O -0.90 2.03 -0.41
C -1.69 1.07 0.27
C -1.86 -0.20 -0.52
C -0.91 -1.12 -0.73
C 0.47 -1.07 -0.24
N 1.06 0.02 0.06
C 2.39 -0.01 0.56
F 2.92 -1.29 0.68
H -0.02 1.65 -0.42
H -2.66 1.53 0.45
H -1.24 0.83 1.25
H -2.84 -0.39 -0.95
H -1.16 -2.01 -1.30
H 0.99 -2.02 -0.14
H 3.04 0.55 -0.12
H 2.41 0.44 1.55

16
OC/C=C\C=N\CF conformer 2, 0.71 kcal/mol
O -2.98 1.48 -0.09
C -2.02 0.78 0.69
C -0.72 1.51 0.74
C 0.49 1.04 0.39
C 0.77 -0.31 -0.08
N 1.97 -0.65 -0.35
C 2.24 -1.96 -0.81
F 1.11 -2.77 -0.95
H -2.63 1.56 -0.98
H -1.90 -0.25 0.33
H -2.45 0.73 1.69
H -0.79 2.54 1.07
H 1.36 1.68 0.47
H -0.05 -1.01 -0.21
H 2.70 -1.90 -1.80
H 2.91 -2.46 -0.11

16
OC/C=C\C=N\CF conformer 3, 1.51 kcal/mol
O 2.44 -1.53 1.72
C 1.38 -1.50 0.77
C 0.17 -0.98 1.48
C -0.72 -0.10 1.01
C -0.65 0.55 -0.29
N -1.58 1.35 -0.65
C -1.50 1.99 -1.91
F -0.38 1.66 -2.66
H 3.20 -1.94 1.32
H 1.18 -2.52 0.41
H 1.65 -0.88 -0.09
H 0.03 -1.40 2.47
H -1.57 0.18 1.62
H 0.19 0.35 -0.94
H -2.37 1.71 -2.50
H -1.48 3.07 -1.76

16
OC/C=C\C=N\CF conformer 4, 3.51 kcal/mol
O 0.76 1.57 -1.43
C 1.69 0.87 -0.63
C 1.64 -0.62 -0.84
C 0.66 -1.44 -0.41
C -0.52 -1.03 0.35
N -0.99 0.16 0.33
C -2.14 0.41 1.15
F -2.44 1.75 1.09
H -0.10 1.37 -1.03
H 1.52 1.08 0.43
H 2.67 1.24 -0.90
H 2.45 -1.07 -1.40
H 0.74 -2.50 -0.61
H -0.99 -1.81 0.94
H -3.01 -0.13 0.77
H -1.96 0.16 2.19